Calculated positions (Å) and forces (eV/Å, ±0.009), one bond to hydrogen stretched or pressed. Atoms in the order of the SMILES, hydrogens last

molecule,bond,relaxed length (Å),length (Å),"force on H, away from its neighbour (eV/Å)",energy above the relaxed shape (eV)
CC#C/C(C)=C\C=O,C1–H10,1.09,1.31,-3.96,0.53
OCS,O1–H4,0.97,1.26,-5.74,1.15
C=CC[C@H](CC(=O)O)c1ccccc1,C10–H24,1.08,0.96,6.68,0.38
C=C(C)C(CBr)(OC)OC,C5–H17,1.08,1.19,-2.73,0.16
C=C(/C=C\c1ccncc1)c1ccncc1,C16–H28,1.08,1.19,-2.79,0.17
O=P(O)(O)/C=C\CCc1ccccc1,C12–H25,1.08,1.00,3.88,0.15

# CC#C/C(C)=C\C=O

atom x y z Fx Fy Fz
C1 -1.95 2.23 0.93 1.64 2.88 0.37
C2 -0.98 1.20 0.58 -0.09 0.32 0.08
C3 -0.19 0.34 0.28 0.07 -0.08 -0.04
C4 0.79 -0.66 0.00 -0.02 0.00 -0.01
C5 1.84 -0.86 1.05 0.00 -0.01 0.00
C6 0.77 -1.39 -1.14 0.02 -0.01 0.01
C7 -0.24 -1.22 -2.18 0.00 0.03 0.03
O8 -0.25 -1.87 -3.21 0.00 -0.02 -0.03
H9 -2.45 1.99 1.86 0.11 0.18 0.03
H10 -1.36 3.39 1.07 -1.81 -3.49 -0.44
H11 -2.70 2.33 0.15 0.09 0.18 -0.01
H12 2.54 -1.64 0.75 0.00 0.00 0.00
H13 1.38 -1.13 2.00 -0.01 0.00 0.00
H14 2.39 0.07 1.21 0.01 0.01 0.01
H15 1.53 -2.14 -1.32 -0.01 0.01 0.00
H16 -1.01 -0.45 -1.99 0.00 0.00 0.00

# OCS

atom x y z Fx Fy Fz
O1 -0.58 -0.66 -0.95 -1.79 4.16 -2.95
C2 -0.27 -0.24 0.35 -0.17 0.38 -0.17
S3 0.81 1.21 0.42 0.01 -0.02 0.05
H4 -0.99 0.34 -1.59 1.91 -4.44 3.11
H5 -1.15 0.04 0.92 0.01 0.01 0.03
H6 0.21 -1.08 0.84 0.03 -0.09 -0.06
H7 1.88 0.63 -0.13 -0.01 0.00 -0.02

# C=CC[C@H](CC(=O)O)c1ccccc1

atom x y z Fx Fy Fz
C1 1.74 -1.27 -3.41 0.02 0.03 -0.03
C2 1.10 -1.70 -2.32 0.00 -0.01 0.02
C3 1.21 -1.07 -0.97 0.00 0.02 -0.01
C4 -0.12 -0.51 -0.46 -0.01 -0.02 0.04
C5 -0.58 0.66 -1.33 -0.01 0.00 0.00
C6 -2.00 1.06 -1.05 -0.03 0.01 0.02
O7 -2.87 0.32 -0.67 0.03 0.01 -0.01
O8 -2.22 2.36 -1.32 -0.01 -0.01 0.00
C9 -0.05 -0.10 0.99 0.08 0.08 0.07
C10 -0.95 -0.61 1.92 4.59 4.10 2.00
C11 -0.90 -0.23 3.26 0.10 0.07 -0.05
C12 0.08 0.66 3.69 0.00 0.00 0.01
C13 0.99 1.18 2.77 -0.02 0.00 0.02
C14 0.92 0.80 1.43 0.02 0.01 -0.02
H15 1.61 -1.76 -4.36 0.01 0.00 0.00
H16 2.42 -0.43 -3.36 -0.01 -0.02 0.00
H17 0.42 -2.54 -2.40 -0.01 0.00 0.00
H18 1.97 -0.28 -0.99 -0.01 -0.01 0.00
H19 1.56 -1.82 -0.25 0.00 -0.01 0.01
H20 -0.88 -1.29 -0.55 0.00 0.00 -0.02
H21 0.07 1.53 -1.19 0.00 0.00 0.00
H22 -0.52 0.39 -2.39 0.00 0.00 0.00
H23 -3.16 2.52 -1.14 0.01 -0.01 0.00
H24 -1.63 -1.21 1.62 -4.74 -4.23 -2.06
H25 -1.61 -0.63 3.96 -0.02 -0.01 0.02
H26 0.12 0.96 4.72 0.01 0.00 0.01
H27 1.74 1.88 3.09 -0.01 -0.01 0.00
H28 1.64 1.22 0.73 0.01 0.00 0.00

# C=C(C)C(CBr)(OC)OC

atom x y z Fx Fy Fz
C1 -1.30 -1.80 -0.40 0.02 -0.02 0.03
C2 -0.90 -0.57 -0.71 0.01 0.02 -0.01
C3 -1.64 0.30 -1.68 0.01 0.00 -0.04
C4 0.33 0.06 -0.07 0.12 0.04 0.06
C5 1.33 0.55 -1.12 1.96 1.09 1.09
Br6 2.05 -0.90 -2.18 -0.01 0.03 0.02
O7 0.00 1.26 0.59 -0.02 0.00 0.00
C8 -0.97 1.12 1.62 0.00 -0.02 0.00
O9 0.88 -0.88 0.81 -0.01 0.00 0.00
C10 2.08 -0.48 1.45 -0.01 -0.03 0.02
H11 -2.19 -2.21 -0.86 -0.01 0.00 0.00
H12 -0.75 -2.41 0.29 -0.01 0.01 -0.02
H13 -1.81 1.30 -1.28 0.00 0.01 0.01
H14 -1.07 0.42 -2.61 -0.01 0.00 0.01
H15 -2.59 -0.15 -1.94 0.00 0.00 0.00
H16 0.85 1.24 -1.80 0.08 0.04 0.04
H17 2.25 1.09 -0.59 -2.14 -1.18 -1.21
H18 -1.01 2.08 2.13 0.00 0.00 0.00
H19 -0.69 0.34 2.32 0.00 0.01 0.00
H20 -1.95 0.89 1.20 -0.01 0.00 0.00
H21 2.23 -1.18 2.27 -0.01 0.01 -0.01
H22 2.93 -0.55 0.76 0.01 -0.01 0.00
H23 2.01 0.53 1.84 0.00 0.00 0.00

# C=C(/C=C\c1ccncc1)c1ccncc1

atom x y z Fx Fy Fz
C1 2.70 -0.50 -1.88 -0.03 0.00 0.00
C2 1.57 -0.01 -1.36 0.01 -0.01 -0.01
C3 1.44 1.44 -1.17 -0.01 0.00 0.01
C4 0.71 2.13 -0.27 0.00 -0.02 -0.01
C5 -0.09 1.60 0.84 -0.01 -0.01 0.00
C6 -1.31 2.20 1.18 0.01 0.00 -0.01
C7 -2.05 1.69 2.23 0.01 0.00 0.01
N8 -1.67 0.64 2.97 0.01 -0.01 -0.01
C9 -0.50 0.09 2.66 -0.01 0.00 0.00
C10 0.32 0.53 1.63 0.01 0.00 0.01
C11 0.43 -0.92 -1.07 0.13 0.00 0.02
C12 -0.88 -0.56 -1.36 0.01 -0.02 0.01
C13 -1.91 -1.46 -1.11 -0.02 0.02 -0.01
N14 -1.72 -2.68 -0.58 0.02 0.02 -0.01
C15 -0.46 -3.02 -0.31 0.09 -0.08 0.04
C16 0.64 -2.19 -0.53 2.34 -0.79 0.65
H17 2.82 -1.56 -2.08 0.00 0.00 0.00
H18 3.53 0.15 -2.13 0.02 0.02 -0.01
H19 2.02 2.04 -1.87 0.00 0.01 -0.01
H20 0.71 3.21 -0.36 0.00 0.02 0.00
H21 -1.67 3.05 0.61 0.00 0.00 0.00
H22 -3.00 2.14 2.49 -0.01 0.00 0.00
H23 -0.19 -0.75 3.28 0.00 0.00 0.00
H24 1.27 0.04 1.44 0.00 0.00 0.00
H25 -1.11 0.41 -1.78 0.00 0.00 0.00
H26 -2.93 -1.19 -1.33 0.00 0.00 0.00
H27 -0.31 -4.00 0.12 0.00 -0.01 0.00
H28 1.73 -2.55 -0.23 -2.56 0.85 -0.70

# O=P(O)(O)/C=C\CCc1ccccc1

atom x y z Fx Fy Fz
O1 -2.07 -1.47 -0.36 0.03 -0.02 0.02
P2 -0.90 -2.12 0.23 -0.02 0.02 -0.02
O3 -1.03 -3.68 0.50 0.00 0.01 0.00
O4 -0.52 -1.60 1.68 0.00 0.02 0.00
C5 0.62 -2.07 -0.69 0.00 0.02 -0.02
C6 0.91 -1.24 -1.71 -0.02 -0.02 0.04
C7 0.03 -0.17 -2.28 0.03 0.01 0.00
C8 0.47 1.22 -1.80 0.01 -0.01 -0.02
C9 0.31 1.40 -0.32 -0.02 0.01 0.01
C10 1.41 1.38 0.54 0.05 0.00 0.00
C11 1.25 1.50 1.91 0.02 -0.01 -0.07
C12 -0.03 1.65 2.45 0.44 -0.33 -3.68
C13 -1.13 1.67 1.61 0.02 -0.02 -0.07
C14 -0.97 1.54 0.23 -0.03 0.01 0.00
H15 -1.94 -3.92 0.70 -0.01 -0.01 0.01
H16 -0.57 -0.64 1.75 0.00 -0.02 0.00
H17 1.38 -2.77 -0.35 0.00 -0.01 0.00
H18 1.90 -1.31 -2.14 0.01 0.00 -0.01
H19 0.10 -0.21 -3.37 -0.01 0.00 -0.01
H20 -1.01 -0.34 -2.00 -0.01 0.00 0.00
H21 1.52 1.39 -2.08 -0.01 0.00 0.00
H22 -0.12 1.97 -2.33 0.00 0.00 0.01
H23 2.40 1.26 0.12 -0.01 0.00 0.00
H24 2.11 1.48 2.56 -0.02 0.00 -0.01
H25 -0.15 1.74 3.44 -0.47 0.35 3.84
H26 -2.13 1.78 2.02 0.00 0.00 0.00
H27 -1.84 1.53 -0.41 0.01 0.00 0.00